Acidities (computed, gas phase, 298.15 K, machine-learned potential, ±2 kJ/mol)

CNc1cccc(SC)c1OC(=O)C1CCCC(N(C)C)C1C

| ion formed | atom | deprotonation enthalpy (kJ/mol) |
| --- | --- | --- |
| C[N-]c1cccc(SC)c1OC(=O)C1CCCC(N(C)C)C1C | N | 1491 |
| CNc1cccc(SC)c1OC(=O)[C-]1CCCC(N(C)C)C1C | C | 1499 |

O=S(=O)(Nc1nnn[nH]1)C1CCc2cnccc2C1

| ion formed | atom | deprotonation enthalpy (kJ/mol) |
| --- | --- | --- |
| O=S(=O)([N-]c1nnn[nH]1)C1CCc2cnccc2C1 | N | 1306 |
| O=S(=O)(Nc1nnn[n-]1)C1CCc2cnccc2C1 | N | 1330 |
| O=S(=O)(Nc1nnn[nH]1)[C-]1CCc2cnccc2C1 | C | 1428 |

N#CCOC(=O)C(N)[N+](=O)[O-]

| ion formed | atom | deprotonation enthalpy (kJ/mol) |
| --- | --- | --- |
| N#CCOC(=O)[C-](N)[N+](=O)[O-] | C | 1390 |
| N#C[CH-]OC(=O)C(N)[N+](=O)[O-] | C | 1482 |

COC(=O)c1cccc(N(C)C)c1C(=O)O

| ion formed | atom | deprotonation enthalpy (kJ/mol) |
| --- | --- | --- |
| COC(=O)c1cccc(N(C)C)c1C(=O)[O-] | O | 1408 |

OCCCCl

| ion formed | atom | deprotonation enthalpy (kJ/mol) |
| --- | --- | --- |
| [O-]CCCCl | O | 1544 |

C#CC1CC(C=O)OC1=O

| ion formed | atom | deprotonation enthalpy (kJ/mol) |
| --- | --- | --- |
| C#C[C-]1CC(C=O)OC1=O | C | 1427 |
| C#CC1C[C-](C=O)OC1=O | C | 1463 |
| [C-]#CC1CC(C=O)OC1=O | C | 1516 |